Enthalpies of isomers, calculated (gas phase, 298.15 K, ±0.3 kcal/mol):

C6H12O3S

{"isomer": "COC[C@H](O)/C=C/[S@@](C)=O", "enthalpy_above_the_lowest_of_these_kcal_per_mol": 0.0}
{"isomer": "COC[C@H](O)/C=C\\[S@](C)=O", "enthalpy_above_the_lowest_of_these_kcal_per_mol": 3.4}
{"isomer": "COC[C@H](O)/C=C\\[S@@](C)=O", "enthalpy_above_the_lowest_of_these_kcal_per_mol": 1.7}
{"isomer": "COC[C@H](O)/C=C/[S@](C)=O", "enthalpy_above_the_lowest_of_these_kcal_per_mol": 0.1}

C15H16O

{"isomer": "C#CC[C@H]1C=CCC[C@@H]1Oc1ccccc1", "enthalpy_above_the_lowest_of_these_kcal_per_mol": 0.0}
{"isomer": "C#CC[C@H]1C=CCC[C@H]1Oc1ccccc1", "enthalpy_above_the_lowest_of_these_kcal_per_mol": 0.6}

C13H13Cl2N7O2

{"isomer": "COc1nccc(/N=C/N(CCl)c2cnc(Cl)nn2)c1CC(N)=O", "enthalpy_above_the_lowest_of_these_kcal_per_mol": 0.0}
{"isomer": "COc1nccc(/N=C\\N(CCl)c2cnc(Cl)nn2)c1CC(N)=O", "enthalpy_above_the_lowest_of_these_kcal_per_mol": 5.2}